Computed proton affinities (isolated molecules, 298.15 K, ±2 kJ/mol):

**C=Cc1ccc(CC#N)o1**

ion formed            atom  proton affinity (kJ/mol)
C=Cc1ccc(CC#[NH+])o1  N     801

**C=Cc1ccc(OC(C)=O)o1**

ion formed               atom  proton affinity (kJ/mol)
C=Cc1ccc(OC(C)=[OH+])o1  O     819

**C=Cc1ccc(OS(C)(=O)=O)o1**

ion formed                   atom  proton affinity (kJ/mol)
C=Cc1ccc(OS(C)(=O)=[OH+])o1  O     778
C=Cc1ccc([OH+]S(C)(=O)=O)o1  O     719

**C=Cc1ccc(P(C)(C)=O)o1**

ion formed                 atom  proton affinity (kJ/mol)
C=Cc1ccc(P(C)(C)=[OH+])o1  O     926

**C=Cc1ccc(S)o1**

ion formed          atom  proton affinity (kJ/mol)
C=Cc1ccc([SH2+])o1  S     774

**C=Cc1ccc(SC)o1**

ion formed          atom  proton affinity (kJ/mol)
C=Cc1ccc([SH+]C)o1  S     827